Conformers (calculated, gas phase, atoms numbered as in the SMILES, hydrogens last, from a machine-learned potential, ±0.1 kcal/mol):

**CCC[C@H](Cl)C(=O)OC**

conformer,shape,ΔE (kcal/mol)
1,C1-C2-C3-C4 -179°; C2-C3-C4-Cl5 -174°; C3-C4-C6-O7 27°; C4-C6-O8-C9 -177°,0.00
2,C1-C2-C3-C4 179°; C2-C3-C4-Cl5 -178°; C3-C4-C6-O7 -123°; C4-C6-O8-C9 178°,0.37
3,C1-C2-C3-C4 -180°; C2-C3-C4-Cl5 -65°; C3-C4-C6-O7 21°; C4-C6-O8-C9 -177°,0.38
4,C1-C2-C3-C4 -58°; C2-C3-C4-Cl5 -60°; C3-C4-C6-O7 25°; C4-C6-O8-C9 -177°,0.52
5,C1-C2-C3-C4 61°; C2-C3-C4-Cl5 -178°; C3-C4-C6-O7 38°; C4-C6-O8-C9 -178°,0.60

**CCC[C@H](Cl)[C@H]1CO1**

conformer,shape,ΔE (kcal/mol)
1,C1-C2-C3-C4 -180°; C2-C3-C4-Cl5 -66°; C3-C4-C6-C7 -145°,0.00
2,C1-C2-C3-C4 -60°; C2-C3-C4-Cl5 -62°; C3-C4-C6-C7 -146°,0.23
3,C1-C2-C3-C4 63°; C2-C3-C4-Cl5 -180°; C3-C4-C6-C7 -154°,0.62
4,C1-C2-C3-C4 -178°; C2-C3-C4-Cl5 64°; C3-C4-C6-C7 -140°,0.71
5,C1-C2-C3-C4 -179°; C2-C3-C4-Cl5 -65°; C3-C4-C6-C7 96°,1.96

19
CCC[C@H](Cl)[C@H]1CO1 conformer 1, 0.00 kcal/mol
C -1.43 -0.38 -2.63
C -0.62 -0.91 -1.46
C -0.45 0.15 -0.37
C 0.36 -0.32 0.82
Cl -0.51 -1.62 1.71
C 0.61 0.79 1.80
C 1.86 0.86 2.55
O 1.65 1.69 1.40
H -1.54 -1.15 -3.40
H -0.95 0.48 -3.09
H -2.42 -0.08 -2.31
H 0.37 -1.22 -1.80
H -1.10 -1.79 -1.03
H -1.43 0.49 -0.03
H 0.07 1.02 -0.78
H 1.31 -0.74 0.51
H -0.27 1.27 2.21
H 1.89 1.39 3.49
H 2.59 0.08 2.41

19
CCC[C@H](Cl)[C@H]1CO1 conformer 2, 0.23 kcal/mol
C -0.81 -2.37 -0.16
C -1.14 -1.38 0.95
C -0.89 0.07 0.58
C 0.54 0.39 0.20
Cl 1.65 0.09 1.58
C 0.71 1.83 -0.21
C 1.66 2.21 -1.24
O 0.26 2.12 -1.53
H -1.35 -2.11 -1.08
H 0.25 -2.38 -0.39
H -1.10 -3.38 0.12
H -0.57 -1.63 1.85
H -2.20 -1.48 1.22
H -1.18 0.73 1.40
H -1.50 0.34 -0.29
H 0.89 -0.24 -0.61
H 0.42 2.56 0.54
H 2.07 3.21 -1.26
H 2.27 1.43 -1.69

19
CCC[C@H](Cl)[C@H]1CO1 conformer 3, 0.62 kcal/mol
C -0.99 -1.25 -1.54
C -0.34 -1.62 -0.22
C 1.03 -0.97 -0.01
C 0.97 0.55 0.05
Cl 2.64 1.19 0.29
C 0.12 1.08 1.17
C -0.50 2.39 1.07
O -1.27 1.19 0.87
H -1.91 -1.83 -1.70
H -0.32 -1.45 -2.38
H -1.27 -0.20 -1.57
H -0.20 -2.70 -0.17
H -1.01 -1.35 0.60
H 1.70 -1.26 -0.82
H 1.47 -1.32 0.92
H 0.62 0.98 -0.89
H 0.34 0.67 2.15
H -0.75 2.93 1.98
H -0.34 2.98 0.18

19
CCC[C@H](Cl)[C@H]1CO1 conformer 4, 0.71 kcal/mol
C 0.90 2.47 -1.14
C 0.54 1.41 -0.11
C -0.54 0.47 -0.63
C -1.01 -0.59 0.35
Cl -1.80 0.15 1.79
C 0.08 -1.49 0.84
C -0.14 -2.92 0.99
O 0.56 -2.41 -0.15
H 0.03 3.06 -1.41
H 1.28 2.00 -2.05
H 1.67 3.14 -0.77
H 1.43 0.84 0.16
H 0.19 1.90 0.81
H -1.41 1.06 -0.94
H -0.17 -0.06 -1.51
H -1.78 -1.20 -0.12
H 0.86 -1.02 1.43
H -1.12 -3.32 0.78
H 0.47 -3.49 1.68

**CCC[C@H](Cl)[C@@H]1CO1**

conformer,shape,ΔE (kcal/mol)
1,C1-C2-C3-C4 -176°; C2-C3-C4-Cl5 -63°; C3-C4-C6-C7 -90°,0.00
2,C1-C2-C3-C4 -56°; C2-C3-C4-Cl5 -59°; C3-C4-C6-C7 -90°,0.07
3,C1-C2-C3-C4 176°; C2-C3-C4-Cl5 -174°; C3-C4-C6-C7 -95°,0.28
4,C1-C2-C3-C4 -176°; C2-C3-C4-Cl5 -65°; C3-C4-C6-C7 140°,0.69
5,C1-C2-C3-C4 -58°; C2-C3-C4-Cl5 -59°; C3-C4-C6-C7 141°,0.80

19
CCC[C@H](Cl)[C@@H]1CO1 conformer 1, 0.00 kcal/mol
C 1.45 -2.07 -1.43
C 0.34 -1.04 -1.41
C 0.44 -0.12 -0.21
C -0.70 0.87 -0.08
Cl -0.73 2.00 -1.48
C -0.59 1.68 1.18
C -1.23 1.21 2.41
O -1.79 2.29 1.65
H 2.43 -1.59 -1.47
H 1.37 -2.73 -2.29
H 1.43 -2.69 -0.53
H -0.63 -1.54 -1.39
H 0.36 -0.45 -2.33
H 0.46 -0.71 0.71
H 1.39 0.43 -0.24
H -1.66 0.37 -0.09
H 0.29 2.31 1.25
H -0.81 1.49 3.36
H -1.80 0.29 2.39

19
CCC[C@H](Cl)[C@@H]1CO1 conformer 2, 0.07 kcal/mol
C -1.66 1.61 0.82
C -1.75 0.78 -0.46
C -0.72 -0.34 -0.53
C 0.72 0.11 -0.39
Cl 1.14 1.29 -1.68
C 1.67 -1.04 -0.48
C 2.07 -1.75 0.74
O 2.96 -0.84 0.09
H -1.72 0.97 1.70
H -2.48 2.33 0.87
H -0.73 2.17 0.86
H -2.74 0.33 -0.53
H -1.64 1.43 -1.33
H -0.83 -0.88 -1.47
H -0.90 -1.05 0.28
H 0.89 0.64 0.55
H 1.67 -1.58 -1.42
H 2.35 -2.79 0.68
H 1.69 -1.41 1.70

19
CCC[C@H](Cl)[C@@H]1CO1 conformer 3, 0.28 kcal/mol
C 1.39 0.36 -2.25
C 0.65 0.50 -0.93
C 0.77 -0.76 -0.08
C 0.12 -0.62 1.29
Cl 0.47 -2.09 2.26
C -1.36 -0.45 1.22
C -1.96 0.88 1.23
O -2.00 0.05 2.39
H 0.98 -0.46 -2.84
H 2.44 0.15 -2.08
H 1.31 1.27 -2.84
H 1.05 1.35 -0.37
H -0.40 0.72 -1.11
H 1.82 -1.01 0.06
H 0.31 -1.61 -0.60
H 0.55 0.21 1.85
H -1.90 -1.26 0.73
H -1.32 1.75 1.31
H -2.92 1.04 0.75

19
CCC[C@H](Cl)[C@@H]1CO1 conformer 4, 0.69 kcal/mol
C 0.81 -1.50 -2.49
C 1.17 -0.66 -1.27
C -0.06 -0.27 -0.48
C 0.22 0.64 0.70
Cl 1.23 -0.20 1.92
C -1.07 1.15 1.30
C -1.34 1.30 2.73
O -1.89 0.21 1.98
H 0.31 -2.42 -2.20
H 1.70 -1.78 -3.06
H 0.15 -0.95 -3.16
H 1.70 0.24 -1.59
H 1.86 -1.22 -0.63
H -0.76 0.25 -1.13
H -0.58 -1.16 -0.11
H 0.81 1.50 0.38
H -1.61 1.79 0.61
H -2.06 2.04 3.05
H -0.58 1.02 3.44

**CCC[C@H](Cl)CC#N**

conformer,shape,ΔE (kcal/mol)
1,C1-C2-C3-C4 -178°; C2-C3-C4-Cl5 -65°; C3-C4-C6-C7 -64°,0.00
2,C1-C2-C3-C4 -60°; C2-C3-C4-Cl5 -62°; C3-C4-C6-C7 -64°,0.22
3,C1-C2-C3-C4 -178°; C2-C3-C4-Cl5 -64°; C3-C4-C6-C7 56°,0.77
4,C1-C2-C3-C4 -59°; C2-C3-C4-Cl5 -61°; C3-C4-C6-C7 55°,0.96
5,C1-C2-C3-C4 -177°; C2-C3-C4-Cl5 -63°; C3-C4-C6-C7 -174°,1.06

18
CCC[C@H](Cl)CC#N conformer 1, 0.00 kcal/mol
C -0.72 1.10 -2.34
C -0.54 1.21 -0.83
C 0.15 -0.01 -0.26
C 0.32 0.03 1.25
Cl 1.44 1.35 1.72
C 0.90 -1.27 1.82
C -0.01 -2.39 1.60
N -0.76 -3.25 1.42
H 0.24 1.00 -2.84
H -1.32 0.23 -2.60
H -1.22 1.98 -2.75
H 0.03 2.11 -0.59
H -1.52 1.33 -0.35
H -0.44 -0.90 -0.49
H 1.13 -0.14 -0.72
H -0.62 0.26 1.74
H 1.09 -1.16 2.88
H 1.86 -1.48 1.33

18
CCC[C@H](Cl)CC#N conformer 2, 0.22 kcal/mol
C 0.55 2.21 -0.32
C 0.63 1.34 0.92
C 0.48 -0.15 0.63
C -0.83 -0.54 -0.03
Cl -2.21 -0.14 1.04
C -0.92 -2.03 -0.34
C 0.10 -2.42 -1.32
N 0.90 -2.69 -2.10
H 1.27 1.89 -1.08
H -0.44 2.19 -0.77
H 0.77 3.25 -0.08
H 1.60 1.49 1.40
H -0.13 1.64 1.64
H 1.28 -0.47 -0.05
H 0.59 -0.73 1.55
H -0.99 0.03 -0.94
H -1.90 -2.27 -0.73
H -0.77 -2.61 0.57

18
CCC[C@H](Cl)CC#N conformer 3, 0.77 kcal/mol
C 1.55 0.19 -2.19
C 0.80 0.88 -1.06
C 0.04 -0.13 -0.20
C -0.78 0.50 0.91
Cl 0.29 1.32 2.09
C -1.65 -0.51 1.65
C -0.89 -1.62 2.20
N -0.28 -2.52 2.61
H 2.08 0.92 -2.81
H 0.87 -0.36 -2.84
H 2.29 -0.51 -1.79
H 0.09 1.60 -1.47
H 1.49 1.43 -0.43
H -0.65 -0.70 -0.83
H 0.74 -0.85 0.24
H -1.42 1.28 0.51
H -2.39 -0.91 0.95
H -2.19 -0.02 2.46

18
CCC[C@H](Cl)CC#N conformer 4, 0.96 kcal/mol
C -0.95 -0.92 2.03
C 0.03 -1.41 0.97
C 0.62 -0.30 0.12
C -0.39 0.53 -0.65
Cl -1.32 -0.50 -1.79
C 0.24 1.68 -1.43
C 1.29 1.24 -2.34
N 2.14 0.88 -3.05
H -0.49 -0.15 2.65
H -1.85 -0.50 1.58
H -1.26 -1.73 2.68
H 0.86 -1.94 1.45
H -0.46 -2.13 0.32
H 1.34 -0.71 -0.59
H 1.17 0.40 0.76
H -1.14 0.95 0.02
H -0.52 2.21 -2.00
H 0.68 2.38 -0.72

**CCC[C@H](Cl)OC(C)=O**

conformer,shape,ΔE (kcal/mol)
1,C1-C2-C3-C4 180°; C2-C3-C4-Cl5 -176°; C3-C4-O6-C7 -155°; C4-O6-C7-C8 -176°,0.00
2,C1-C2-C3-C4 59°; C2-C3-C4-Cl5 180°; C3-C4-O6-C7 -152°; C4-O6-C7-C8 -175°,0.25
3,C1-C2-C3-C4 -176°; C2-C3-C4-Cl5 -66°; C3-C4-O6-C7 -91°; C4-O6-C7-C8 -178°,1.25
4,C1-C2-C3-C4 -58°; C2-C3-C4-Cl5 -62°; C3-C4-O6-C7 -94°; C4-O6-C7-C8 -178°,1.50

**CCC[C@H](Cl)OC(F)(F)F**

conformer,shape,ΔE (kcal/mol)
1,C1-C2-C3-C4 177°; C2-C3-C4-Cl5 -174°; C3-C4-O6-C7 -145°; C4-O6-C7-F8 -177°,0.00
2,C1-C2-C3-C4 65°; C2-C3-C4-Cl5 -176°; C3-C4-O6-C7 -146°; C4-O6-C7-F8 -177°,0.22
3,C1-C2-C3-C4 -176°; C2-C3-C4-Cl5 -62°; C3-C4-O6-C7 -144°; C4-O6-C7-F8 -177°,0.27
4,C1-C2-C3-C4 -58°; C2-C3-C4-Cl5 -58°; C3-C4-O6-C7 -145°; C4-O6-C7-F8 -178°,0.39

18
CCC[C@H](Cl)OC(F)(F)F conformer 1, 0.00 kcal/mol
C -1.05 -2.00 -1.50
C -0.65 -0.67 -0.88
C 0.64 -0.80 -0.08
C 1.09 0.51 0.50
Cl 2.69 0.34 1.28
O 0.14 0.92 1.46
C -0.09 2.25 1.55
F -0.95 2.44 2.53
F 1.01 2.94 1.80
F -0.61 2.74 0.43
H -1.20 -2.76 -0.74
H -0.27 -2.36 -2.18
H -1.97 -1.91 -2.07
H -1.44 -0.31 -0.22
H -0.51 0.08 -1.66
H 1.45 -1.18 -0.71
H 0.52 -1.51 0.75
H 1.21 1.28 -0.26

18
CCC[C@H](Cl)OC(F)(F)F conformer 2, 0.22 kcal/mol
C -0.05 -1.75 1.17
C 1.05 -1.14 0.32
C 0.58 -0.69 -1.06
C -0.43 0.44 -1.00
Cl -1.01 0.82 -2.64
O 0.22 1.57 -0.45
C -0.54 2.37 0.33
F 0.20 3.40 0.70
F -1.62 2.82 -0.30
F -0.96 1.74 1.43
H 0.35 -2.15 2.10
H -0.81 -1.01 1.44
H -0.55 -2.57 0.64
H 1.84 -1.88 0.17
H 1.51 -0.30 0.84
H 1.41 -0.35 -1.67
H 0.10 -1.52 -1.59
H -1.31 0.19 -0.42

18
CCC[C@H](Cl)OC(F)(F)F conformer 3, 0.27 kcal/mol
C -0.33 2.14 -1.93
C 0.05 0.72 -1.53
C -0.39 0.42 -0.11
C 0.04 -0.94 0.38
Cl -0.69 -2.25 -0.60
O -0.40 -1.08 1.73
C 0.43 -1.75 2.55
F -0.15 -1.84 3.73
F 0.71 -2.97 2.11
F 1.60 -1.12 2.70
H 0.13 2.88 -1.27
H -1.41 2.28 -1.88
H -0.01 2.36 -2.95
H 1.14 0.60 -1.60
H -0.40 0.01 -2.21
H -1.48 0.49 -0.01
H 0.04 1.14 0.59
H 1.11 -1.08 0.32

18
CCC[C@H](Cl)OC(F)(F)F conformer 4, 0.39 kcal/mol
C 1.10 0.40 2.04
C 0.35 1.45 1.23
C -0.63 0.86 0.23
C -0.00 -0.08 -0.78
Cl 1.28 0.74 -1.71
O -1.03 -0.50 -1.65
C -0.94 -1.77 -2.10
F -1.94 -1.98 -2.93
F 0.20 -2.03 -2.73
F -1.04 -2.66 -1.10
H 1.69 0.87 2.82
H 0.41 -0.30 2.52
H 1.78 -0.17 1.42
H 1.05 2.10 0.72
H -0.23 2.09 1.91
H -1.40 0.28 0.75
H -1.14 1.64 -0.33
H 0.47 -0.94 -0.31